Isomers of C44 with a closed shell (from a machine-learned potential, ±0.17 eV), computed:

cage        pairs of pentagons that share an edge  roundness (shortest over longest axis)  energy above the lowest C44 cage with a closed shell (eV)
C44 no. 70  10                                     0.82                                    2.21
C44 no. 5   14                                     0.63                                    5.17
C44 no. 46  12                                     0.66                                    4.49
C44 no. 34  13                                     0.73                                    4.78
C44 no. 89  8                                      0.86                                    0.02
C44 no. 16  12                                     0.68                                    3.42
C44 no. 63  11                                     0.80                                    2.92
C44 no. 25  11                                     0.71                                    2.67
C44 no. 10  14                                     0.65                                    5.12
C44 no. 75  8                                      0.84                                    0.00
C44 no. 23  12                                     0.75                                    3.48
C44 no. 2   18                                     0.54                                    8.10

Over 66 cages, each further pair of touching pentagons costs about 0.89 eV.


Isomers of C56 with a closed shell (machine-learned potential, ±17 kJ/mol):

| cage | pairs of pentagons that share an edge | roundness (shortest over longest axis) | energy above the lowest C56 cage with a closed shell (kJ/mol) |
| --- | --- | --- | --- |
| C56 no. 324 | 10 | 0.65 | 571 |
| C56 no. 184 | 9 | 0.74 | 379 |
| C56 no. 891 | 6 | 0.81 | 258 |
| C56 no. 739 | 7 | 0.82 | 254 |
| C56 no. 320 | 9 | 0.63 | 523 |
| C56 no. 131 | 10 | 0.64 | 584 |
| C56 no. 776 | 7 | 0.73 | 398 |
| C56 no. 150 | 10 | 0.72 | 502 |
| C56 no. 870 | 8 | 0.70 | 475 |
| C56 no. 133 | 11 | 0.66 | 633 |
| C56 no. 260 | 9 | 0.68 | 486 |
| C56 no. 511 | 9 | 0.77 | 519 |
| C56 no. 802 | 7 | 0.72 | 371 |
| C56 no. 256 | 9 | 0.66 | 545 |
| C56 no. 220 | 8 | 0.67 | 424 |
| C56 no. 577 | 8 | 0.75 | 408 |
| C56 no. 307 | 10 | 0.66 | 587 |
| C56 no. 367 | 9 | 0.67 | 501 |
| C56 no. 774 | 7 | 0.72 | 400 |
| C56 no. 592 | 9 | 0.66 | 643 |
| C56 no. 120 | 10 | 0.63 | 593 |
| C56 no. 665 | 7 | 0.72 | 350 |
| C56 no. 896 | 7 | 0.89 | 305 |
| C56 no. 491 | 8 | 0.80 | 376 |
| C56 no. 517 | 8 | 0.84 | 373 |
| C56 no. 178 | 9 | 0.74 | 470 |


Isomers of C56 with a closed shell (machine-learned potential, ±4 kcal/mol):

cage         pairs of pentagons that share an edge  roundness (shortest over longest axis)  energy above the lowest C56 cage with a closed shell (kcal/mol)
C56 no. 77   9                                      0.67                                    114.0
C56 no. 431  11                                     0.63                                    156.1
C56 no. 539  8                                      0.74                                    95.8
C56 no. 803  7                                      0.72                                    80.9


Isomers of C60 with a closed shell (machine-learned potential, ±4 kcal/mol):

cage,pairs of pentagons that share an edge,roundness (shortest over longest axis),energy above the lowest C60 cage with a closed shell (kcal/mol)
C60 no. 1409,6,0.73,144.1
C60 no. 1747,5,0.82,113.6
C60 no. 27,12,0.55,265.5
C60 no. 890,8,0.69,188.7
C60 no. 1006,9,0.69,228.3
C60 no. 1199,9,0.60,223.0
C60 no. 1148,8,0.64,208.5
C60 no. 1424,7,0.76,161.5
C60 no. 796,8,0.68,197.9
C60 no. 1062,8,0.76,181.0
C60 no. 1766,6,0.93,123.4
C60 no. 179,12,0.59,277.7
C60 no. 1321,6,0.76,136.4
C60 no. 1474,7,0.74,163.2
C60 no. 312,9,0.59,219.7
C60 no. 1665,6,0.83,139.7
C60 no. 1443,7,0.69,172.3
C60 no. 633,7,0.75,151.5
C60 no. 801,6,0.73,140.7
C60 no. 116,11,0.62,258.2